Vibrations (computed, isolated molecules, harmonic)

CN[C@H]1C[C@H](CO)[C@H]2CCCCC[C@@H]2C1, C13H25NO

Frequencies (harmonic, cm-1): 52, 64, 74, 96, 113, 138, 200, 208, 246, 252, 261, 268, 296, 316, 344, 358, 380, 388, 434, 469, 504, 513, 543, 620, 699, 755, 768, 814, 839, 845, 857, 892, 906, 937, 952, 963, 978, 1005, 1020, 1035, 1050, 1076, 1082, 1102, 1119, 1123, 1134, 1141, 1145, 1156, 1159, 1179, 1184, 1211, 1224, 1232, 1240, 1258, 1281, 1294, 1301, 1306, 1322, 1334, 1351, 1363, 1369, 1375, 1386, 1386, 1393, 1395, 1403, 1406, 1409, 1410, 1449, 1460, 1477, 1486, 1488, 1491, 1492, 1505, 1508, 1509, 1513, 1528, 1537, 2925, 2962, 2993, 3004, 3007, 3007, 3014, 3016, 3021, 3026, 3028, 3034, 3036, 3048, 3050, 3055, 3058, 3069, 3077, 3079, 3083, 3099, 3123, 3518, 3861
Zero-point energy: 233.5 kcal/mol
Entropy at 298.15 K (vibrations below 60 cm^-1 counted as 60): 512.8 J/(mol K)
Rotational constants (GHz): 0.784, 0.453, 0.324

CN[C@H]1C[C@H](CO)NCN1C#Cc1cn[nH]n1, C10H16N6O

Frequencies (harmonic, cm-1): 5, 24, 37, 72, 83, 110, 112, 149, 156, 204, 220, 238, 248, 286, 308, 359, 371, 419, 439, 473, 477, 504, 522, 543, 587, 597, 710, 712, 713, 742, 790, 851, 863, 888, 908, 970, 986, 1009, 1021, 1036, 1071, 1103, 1110, 1122, 1132, 1146, 1155, 1174, 1180, 1190, 1211, 1235, 1238, 1249, 1268, 1287, 1319, 1329, 1357, 1366, 1372, 1386, 1396, 1408, 1421, 1464, 1466, 1477, 1493, 1501, 1502, 1506, 1514, 1527, 1528, 1574, 2306, 2985, 2986, 2988, 3041, 3047, 3056, 3071, 3097, 3103, 3130, 3139, 3284, 3482, 3538, 3685, 3866
Zero-point energy: 173.4 kcal/mol
Entropy at 298.15 K (vibrations below 60 cm^-1 counted as 60): 547.6 J/(mol K)
Rotational constants (GHz): 1.352, 0.175, 0.162